Computed bond strengths (isolated molecules, 298.15 K, ±0.5 kcal/mol)

**O=CCCCC1CO1**

{"bond": "C-C", "radicals_formed": "formyl radical, [CH]=O + [CH2]CCC1CO1", "bond_dissociation_enthalpy_kcal_per_mol": 84.5}
{"bond": "C-C", "radicals_formed": "[CH2]C=O + [CH2]CC1CO1", "bond_dissociation_enthalpy_kcal_per_mol": 83.7}
{"bond": "C-C", "radicals_formed": "[CH2]CC=O + [CH2]C1CO1", "bond_dissociation_enthalpy_kcal_per_mol": 87.8}
{"bond": "C-C", "radicals_formed": "[CH2]CCC=O + [CH]1CO1", "bond_dissociation_enthalpy_kcal_per_mol": 96.9}
{"bond": "C-H", "radicals_formed": "O=[C]CCCC1CO1 + hydrogen atom, [H]", "bond_dissociation_enthalpy_kcal_per_mol": 89.6}
{"bond": "C-H", "radicals_formed": "O=C[CH]CCC1CO1 + hydrogen atom, [H]", "bond_dissociation_enthalpy_kcal_per_mol": 91.0}
{"bond": "C-H", "radicals_formed": "O=CC[CH]CC1CO1 + hydrogen atom, [H]", "bond_dissociation_enthalpy_kcal_per_mol": 99.6}
{"bond": "C-H", "radicals_formed": "O=CCC[CH]C1CO1 + hydrogen atom, [H]", "bond_dissociation_enthalpy_kcal_per_mol": 98.3}
{"bond": "C-H", "radicals_formed": "O=CCCC[C]1CO1 + hydrogen atom, [H]", "bond_dissociation_enthalpy_kcal_per_mol": 102.7}
{"bond": "C-H", "radicals_formed": "O=CCCCC1[CH]O1 + hydrogen atom, [H]", "bond_dissociation_enthalpy_kcal_per_mol": 104.0}

**O=CCCCCCO**

{"bond": "C-C", "radicals_formed": "formyl radical, [CH]=O + [CH2]CCCCO", "bond_dissociation_enthalpy_kcal_per_mol": 84.0}
{"bond": "C-C", "radicals_formed": "[CH2]C=O + [CH2]CCCO", "bond_dissociation_enthalpy_kcal_per_mol": 82.9}
{"bond": "C-C", "radicals_formed": "[CH2]CC=O + [CH2]CCO", "bond_dissociation_enthalpy_kcal_per_mol": 89.1}
{"bond": "C-C", "radicals_formed": "[CH2]CCC=O + [CH2]CO", "bond_dissociation_enthalpy_kcal_per_mol": 89.3}
{"bond": "C-C", "radicals_formed": "[CH2]CCCC=O + [CH2]O", "bond_dissociation_enthalpy_kcal_per_mol": 86.5}
{"bond": "C-O", "radicals_formed": "[CH2]CCCCC=O + hydroxyl radical, [OH]", "bond_dissociation_enthalpy_kcal_per_mol": 94.3}
{"bond": "C-H", "radicals_formed": "O=[C]CCCCCO + hydrogen atom, [H]", "bond_dissociation_enthalpy_kcal_per_mol": 89.2}
{"bond": "C-H", "radicals_formed": "O=C[CH]CCCCO + hydrogen atom, [H]", "bond_dissociation_enthalpy_kcal_per_mol": 88.7}
{"bond": "C-H", "radicals_formed": "O=CC[CH]CCCO + hydrogen atom, [H]", "bond_dissociation_enthalpy_kcal_per_mol": 96.4}
{"bond": "C-H", "radicals_formed": "O=CCC[CH]CCO + hydrogen atom, [H]", "bond_dissociation_enthalpy_kcal_per_mol": 96.2}
{"bond": "C-H", "radicals_formed": "O=CCCC[CH]CO + hydrogen atom, [H]", "bond_dissociation_enthalpy_kcal_per_mol": 97.5}
{"bond": "C-H", "radicals_formed": "O=CCCCC[CH]O + hydrogen atom, [H]", "bond_dissociation_enthalpy_kcal_per_mol": 93.3}
{"bond": "O-H", "radicals_formed": "[O]CCCCCC=O + hydrogen atom, [H]", "bond_dissociation_enthalpy_kcal_per_mol": 104.4}

**O=CCCCCF**

{"bond": "C-C", "radicals_formed": "formyl radical, [CH]=O + [CH2]CCCF", "bond_dissociation_enthalpy_kcal_per_mol": 84.1}
{"bond": "C-C", "radicals_formed": "[CH2]C=O + [CH2]CCF", "bond_dissociation_enthalpy_kcal_per_mol": 83.1}
{"bond": "C-C", "radicals_formed": "[CH2]CC=O + [CH2]CF", "bond_dissociation_enthalpy_kcal_per_mol": 90.4}
{"bond": "C-C", "radicals_formed": "[CH2]CCC=O + [CH2]F", "bond_dissociation_enthalpy_kcal_per_mol": 92.3}
{"bond": "C-F", "radicals_formed": "[CH2]CCCC=O + fluorine atom, [F]", "bond_dissociation_enthalpy_kcal_per_mol": 113.6}
{"bond": "C-H", "radicals_formed": "O=[C]CCCCF + hydrogen atom, [H]", "bond_dissociation_enthalpy_kcal_per_mol": 89.4}
{"bond": "C-H", "radicals_formed": "O=C[CH]CCCF + hydrogen atom, [H]", "bond_dissociation_enthalpy_kcal_per_mol": 90.9}
{"bond": "C-H", "radicals_formed": "O=CC[CH]CCF + hydrogen atom, [H]", "bond_dissociation_enthalpy_kcal_per_mol": 99.8}
{"bond": "C-H", "radicals_formed": "O=CCC[CH]CF + hydrogen atom, [H]", "bond_dissociation_enthalpy_kcal_per_mol": 100.3}
{"bond": "C-H", "radicals_formed": "O=CCCC[CH]F + hydrogen atom, [H]", "bond_dissociation_enthalpy_kcal_per_mol": 99.4}

**O=CCCCO**

{"bond": "C-C", "radicals_formed": "formyl radical, [CH]=O + [CH2]CCO", "bond_dissociation_enthalpy_kcal_per_mol": 84.6}
{"bond": "C-C", "radicals_formed": "[CH2]C=O + [CH2]CO", "bond_dissociation_enthalpy_kcal_per_mol": 83.7}
{"bond": "C-C", "radicals_formed": "[CH2]CC=O + [CH2]O", "bond_dissociation_enthalpy_kcal_per_mol": 87.0}
{"bond": "C-O", "radicals_formed": "[CH2]CCC=O + hydroxyl radical, [OH]", "bond_dissociation_enthalpy_kcal_per_mol": 94.9}
{"bond": "C-H", "radicals_formed": "O=[C]CCCO + hydrogen atom, [H]", "bond_dissociation_enthalpy_kcal_per_mol": 89.3}
{"bond": "C-H", "radicals_formed": "O=C[CH]CCO + hydrogen atom, [H]", "bond_dissociation_enthalpy_kcal_per_mol": 90.3}
{"bond": "C-H", "radicals_formed": "O=CC[CH]CO + hydrogen atom, [H]", "bond_dissociation_enthalpy_kcal_per_mol": 98.6}
{"bond": "C-H", "radicals_formed": "O=CCC[CH]O + hydrogen atom, [H]", "bond_dissociation_enthalpy_kcal_per_mol": 92.5}
{"bond": "O-H", "radicals_formed": "[O]CCCC=O + hydrogen atom, [H]", "bond_dissociation_enthalpy_kcal_per_mol": 104.5}

**O=CCCCP(=O)(O)O**

{"bond": "C-C", "radicals_formed": "formyl radical, [CH]=O + [CH2]CCP(=O)(O)O", "bond_dissociation_enthalpy_kcal_per_mol": 88.1}
{"bond": "C-C", "radicals_formed": "[CH2]C=O + [CH2]CP(=O)(O)O", "bond_dissociation_enthalpy_kcal_per_mol": 86.4}
{"bond": "C-C", "radicals_formed": "[CH2]CC=O + [CH2]P(=O)(O)O", "bond_dissociation_enthalpy_kcal_per_mol": 93.8}
{"bond": "C-P", "radicals_formed": "[CH2]CCC=O + O=[P](O)O", "bond_dissociation_enthalpy_kcal_per_mol": 96.3}
{"bond": "O-P", "radicals_formed": "O=CCCC[P](=O)O + hydroxyl radical, [OH]", "bond_dissociation_enthalpy_kcal_per_mol": 122.9}
{"bond": "C-H", "radicals_formed": "O=[C]CCCP(=O)(O)O + hydrogen atom, [H]", "bond_dissociation_enthalpy_kcal_per_mol": 92.2}
{"bond": "C-H", "radicals_formed": "O=C[CH]CCP(=O)(O)O + hydrogen atom, [H]", "bond_dissociation_enthalpy_kcal_per_mol": 92.2}
{"bond": "C-H", "radicals_formed": "O=CC[CH]CP(=O)(O)O + hydrogen atom, [H]", "bond_dissociation_enthalpy_kcal_per_mol": 97.7}
{"bond": "C-H", "radicals_formed": "O=CCC[CH]P(=O)(O)O + hydrogen atom, [H]", "bond_dissociation_enthalpy_kcal_per_mol": 99.3}
{"bond": "O-H", "radicals_formed": "[O]P(=O)(O)CCCC=O + hydrogen atom, [H]", "bond_dissociation_enthalpy_kcal_per_mol": 117.5}

**O=NOCCCCO**

{"bond": "N-O", "radicals_formed": "[N]=O + [O]CCCCO", "bond_dissociation_enthalpy_kcal_per_mol": 41.0}
{"bond": "C-O", "radicals_formed": "[O]N=O + [CH2]CCCO", "bond_dissociation_enthalpy_kcal_per_mol": 60.9}
{"bond": "C-C", "radicals_formed": "[CH2]ON=O + [CH2]CCO", "bond_dissociation_enthalpy_kcal_per_mol": 88.4}
{"bond": "C-C", "radicals_formed": "[CH2]CON=O + [CH2]CO", "bond_dissociation_enthalpy_kcal_per_mol": 90.8}
{"bond": "C-C", "radicals_formed": "[CH2]CCON=O + [CH2]O", "bond_dissociation_enthalpy_kcal_per_mol": 87.0}
{"bond": "C-O", "radicals_formed": "[CH2]CCCON=O + hydroxyl radical, [OH]", "bond_dissociation_enthalpy_kcal_per_mol": 94.6}
{"bond": "C-H", "radicals_formed": "O=NO[CH]CCCO + hydrogen atom, [H]", "bond_dissociation_enthalpy_kcal_per_mol": 96.3}
{"bond": "C-H", "radicals_formed": "O=NOC[CH]CCO + hydrogen atom, [H]", "bond_dissociation_enthalpy_kcal_per_mol": 99.9}
{"bond": "C-H", "radicals_formed": "O=NOCC[CH]CO + hydrogen atom, [H]", "bond_dissociation_enthalpy_kcal_per_mol": 100.0}
{"bond": "C-H", "radicals_formed": "O=NOCCC[CH]O + hydrogen atom, [H]", "bond_dissociation_enthalpy_kcal_per_mol": 94.7}
{"bond": "O-H", "radicals_formed": "[O]CCCCON=O + hydrogen atom, [H]", "bond_dissociation_enthalpy_kcal_per_mol": 105.0}

**O=P(O)(O)OCCCF**

{"bond": "O-P", "radicals_formed": "O=[P](O)OCCCF + hydroxyl radical, [OH]", "bond_dissociation_enthalpy_kcal_per_mol": 124.7}
{"bond": "O-P", "radicals_formed": "O=[P](O)O + [O]CCCF", "bond_dissociation_enthalpy_kcal_per_mol": 114.0}
{"bond": "C-O", "radicals_formed": "[O]P(=O)(O)O + [CH2]CCF", "bond_dissociation_enthalpy_kcal_per_mol": 95.0}
{"bond": "C-C", "radicals_formed": "[CH2]OP(=O)(O)O + [CH2]CF", "bond_dissociation_enthalpy_kcal_per_mol": 92.9}
{"bond": "C-C", "radicals_formed": "[CH2]COP(=O)(O)O + [CH2]F", "bond_dissociation_enthalpy_kcal_per_mol": 94.4}
{"bond": "C-F", "radicals_formed": "[CH2]CCOP(=O)(O)O + fluorine atom, [F]", "bond_dissociation_enthalpy_kcal_per_mol": 114.5}
{"bond": "O-H", "radicals_formed": "[O]P(=O)(O)OCCCF + hydrogen atom, [H]", "bond_dissociation_enthalpy_kcal_per_mol": 116.3}
{"bond": "C-H", "radicals_formed": "O=P(O)(O)O[CH]CCF + hydrogen atom, [H]", "bond_dissociation_enthalpy_kcal_per_mol": 99.4}
{"bond": "C-H", "radicals_formed": "O=P(O)(O)OC[CH]CF + hydrogen atom, [H]", "bond_dissociation_enthalpy_kcal_per_mol": 100.6}
{"bond": "C-H", "radicals_formed": "O=P(O)(O)OCC[CH]F + hydrogen atom, [H]", "bond_dissociation_enthalpy_kcal_per_mol": 101.0}

**O=S(=O)(O)OCCCS**

{"bond": "O-S", "radicals_formed": "O=[S](=O)OCCCS + hydroxyl radical, [OH]", "bond_dissociation_enthalpy_kcal_per_mol": 93.4}
{"bond": "O-S", "radicals_formed": "O=[S](=O)O + [O]CCCS", "bond_dissociation_enthalpy_kcal_per_mol": 85.1}
{"bond": "C-O", "radicals_formed": "[O]S(=O)(=O)O + [CH2]CCS", "bond_dissociation_enthalpy_kcal_per_mol": 91.5}
{"bond": "C-C", "radicals_formed": "[CH2]OS(=O)(=O)O + [CH2]CS", "bond_dissociation_enthalpy_kcal_per_mol": 92.0}
{"bond": "C-C", "radicals_formed": "[CH2]COS(=O)(=O)O + [CH2]S", "bond_dissociation_enthalpy_kcal_per_mol": 85.1}
{"bond": "C-S", "radicals_formed": "[CH2]CCOS(=O)(=O)O + sulfanyl radical, [SH]", "bond_dissociation_enthalpy_kcal_per_mol": 75.4}
{"bond": "O-H", "radicals_formed": "[O]S(=O)(=O)OCCCS + hydrogen atom, [H]", "bond_dissociation_enthalpy_kcal_per_mol": 109.1}
{"bond": "C-H", "radicals_formed": "O=S(=O)(O)O[CH]CCS + hydrogen atom, [H]", "bond_dissociation_enthalpy_kcal_per_mol": 98.6}
{"bond": "C-H", "radicals_formed": "O=S(=O)(O)OC[CH]CS + hydrogen atom, [H]", "bond_dissociation_enthalpy_kcal_per_mol": 98.1}
{"bond": "C-H", "radicals_formed": "O=S(=O)(O)OCC[CH]S + hydrogen atom, [H]", "bond_dissociation_enthalpy_kcal_per_mol": 94.5}
{"bond": "S-H", "radicals_formed": "O=S(=O)(O)OCCC[S] + hydrogen atom, [H]", "bond_dissociation_enthalpy_kcal_per_mol": 87.1}